# Proton affinities (computed, gas phase, 298.15 K, ±0.03 eV)

## C(=Nc1nnno1)N1COC(CC2Cc3csnc3C2)C1

| ion formed | atom | proton affinity (eV) |
| --- | --- | --- |
| C(=Nc1nnno1)N1COC(CC2Cc3cs[nH+]c3C2)C1 | N | 9.622 |
| C(=Nc1[nH+]nno1)N1COC(CC2Cc3csnc3C2)C1 | N | 9.523 |
| C(=[NH+]c1nnno1)N1COC(CC2Cc3csnc3C2)C1 | N | 9.389 |
| C(=Nc1n[nH+]no1)N1COC(CC2Cc3csnc3C2)C1 | N | 9.063 |
| C(=Nc1nn[nH+]o1)N1COC(CC2Cc3csnc3C2)C1 | N | 8.787 |
| C(=Nc1nnno1)N1C[OH+]C(CC2Cc3csnc3C2)C1 | O | 7.956 |

## C(=Nc1nnsn1)C1CCCC1

| ion formed | atom | proton affinity (eV) |
| --- | --- | --- |
| C(=[NH+]c1nnsn1)C1CCCC1 | N | 9.354 |
| C(=Nc1nsn[nH+]1)C1CCCC1 | N | 9.076 |
| C(=Nc1nns[nH+]1)C1CCCC1 | N | 8.668 |
| C(=Nc1n[nH+]sn1)C1CCCC1 | N | 8.533 |

## C(CNNc1ccon1)=Nc1nnc[nH]1

| ion formed | atom | proton affinity (eV) |
| --- | --- | --- |
| C(CNNc1ccon1)=Nc1[nH]cn[nH+]1 | N | 10.238 |
| C(CNNc1cco[nH+]1)=Nc1nnc[nH]1 | N | 10.070 |
| C(CNNc1ccon1)=Nc1n[nH+]c[nH]1 | N | 10.041 |
| C(C[NH2+]Nc1ccon1)=Nc1nnc[nH]1 | N | 9.871 |
| C(CNNc1ccon1)=[NH+]c1nnc[nH]1 | N | 9.737 |